# Reaction enthalpies from bond strengths, computed (isolated molecules, 298.15 K, bond dissociation enthalpies in kcal/mol, ±0.5 kcal/mol)

CC(CC(=O)O)CS(C)(=O)=O + hydrogen ([H][H]) → CCCS(C)(=O)=O + acetic acid (CC(=O)O)
Broken: C-C in CC(CC(=O)O)CS(C)(=O)=O 83.5, H-H in hydrogen ([H][H]) 104.1
Formed: C-H in CCCS(C)(=O)=O 97.1, C-H in acetic acid (CC(=O)O) 98.6
ΔH = 187.6 - 195.7 = -8.1 kcal/mol